Computed effects of one substituent (gas phase, 298.15 K, machine-learned potential, ±2 kJ/mol)

Bond dissociation enthalpy:

substituent	molecule	product	bond dissociation enthalpy (kJ/mol)
cyclobutyl	N#CCC(=O)CC(=O)C1CCC1	N#CCC(=O)[CH]C(=O)C1CCC1 + [H]	392.8
H	N#CCC(=O)CC=O	N#CCC(=O)[CH]C=O + [H]	383.4
2-furyl	N#CCC(=O)CC(=O)c1ccco1	N#CCC(=O)[CH]C(=O)c1ccco1 + [H]	388.4
methyl	CC(=O)CC(=O)CC#N	CC(=O)[CH]C(=O)CC#N + [H]	390.5
methylsulfonyl	CS(=O)(=O)C(=O)CC(=O)CC#N	CS(=O)(=O)C(=O)[CH]C(=O)CC#N + [H]	392.9
4-methylphenyl	Cc1ccc(C(=O)CC(=O)CC#N)cc1	Cc1ccc(C(=O)[CH]C(=O)CC#N)cc1 + [H]	389.2
amino	N#CCC(=O)CC(N)=O	N#CCC(=O)[CH]C(N)=O + [H]	393.1

substituent	molecule	product	bond dissociation enthalpy (kJ/mol)
phenyl	C=C(C)C(N)(O)Cc1ccccc1	C=C(C)C(N)(O)[CH]c1ccccc1 + [H]	384.4
dimethylphosphino	C=C(C)C(N)(O)CP(C)C	C=C(C)C(N)(O)[CH]P(C)C + [H]	409.2
4-cyanophenyl	C=C(C)C(N)(O)Cc1ccc(C#N)cc1	C=C(C)C(N)(O)[CH]c1ccc(C#N)cc1 + [H]	375.9
benzyl	C=C(C)C(N)(O)CCc1ccccc1	C=C(C)C(N)(O)[CH]Cc1ccccc1 + [H]	417.8
acetyl	C=C(C)C(N)(O)CC(C)=O	C=C(C)C(N)(O)[CH]C(C)=O + [H]	395.9
H	C=C(C)C(C)(N)O	[CH2]C(N)(O)C(=C)C + [H]	429.4
cyano	C=C(C)C(N)(O)CC#N	C=C(C)C(N)(O)[CH]C#N + [H]	398.8
methoxy	C=C(C)C(N)(O)COC	C=C(C)C(N)(O)[CH]OC + [H]	407.4

Deprotonation enthalpy:

substituent	molecule	product	deprotonation enthalpy (kJ/mol)
carbamoyl	NCCCCC(N)=O	NCCC[CH-]C(N)=O	1540.2
formyl	NCCCCC=O	NCCC[CH-]C=O	1492.9
methoxycarbonyl	COC(=O)CCCCN	COC(=O)[CH-]CCCN	1526.2
cyano	N#CCCCCN	N#C[CH-]CCCN	1556.0
carboxy	NCCCCC(=O)O	NCCC[CH-]C(=O)O	1535.5
nitro	NCCCC[N+](=O)[O-]	NCCC[CH-][N+](=O)[O-]	1468.4
methylsulfonyl	CS(=O)(=O)CCCCN	CS(=O)(=O)[CH-]CCCN	1522.2
acetyl	CC(=O)CCCCN	CC(=O)[CH-]CCCN	1524.3